# Computed bond dissociation enthalpies (gas phase, 298.15 K, some bonds left out, from a machine-learned potential, ±0.6 kcal/mol)

## CC(=O)OC(NC(=O)c1ccccc1)S(C)(=O)=O

bond: radicals formed; bond dissociation enthalpy (kcal/mol)
C-C: [CH3] + CS(=O)(=O)C(NC(=O)c1ccccc1)O[C]=O; 96.1
C-O: CC([O])=O + CS(=O)(=O)[CH]NC(=O)c1ccccc1; 78.7
C-N: CC(=O)O[CH]S(C)(=O)=O + [NH]C(=O)c1ccccc1; 96.7
C-N: CC(=O)OC([NH])S(C)(=O)=O + O=[C]c1ccccc1; 94.8
C-C: CC(=O)OC(N[C]=O)S(C)(=O)=O + [c]1ccccc1; 103.4
C-S: CC(=O)O[CH]NC(=O)c1ccccc1 + C[S](=O)=O; 63.7
C-H: [CH2]C(=O)OC(NC(=O)c1ccccc1)S(C)(=O)=O + [H]; 98.8
C-H: CC(=O)O[C](NC(=O)c1ccccc1)S(C)(=O)=O + [H]; 97.2
N-H: CC(=O)OC([N]C(=O)c1ccccc1)S(C)(=O)=O + [H]; 106.9
C-H: CC(=O)OC(NC(=O)c1[c]cccc1)S(C)(=O)=O + [H]; 111.4
C-H: CC(=O)OC(NC(=O)c1c[c]ccc1)S(C)(=O)=O + [H]; 113.0
C-H: CC(=O)OC(NC(=O)c1cc[c]cc1)S(C)(=O)=O + [H]; 113.0
C-H: [CH2]S(=O)(=O)C(NC(=O)c1ccccc1)OC(C)=O + [H]; 104.9

## CC(=O)OC(O)NC(=O)c1ccccc1

C-C: [CH3] + O=[C]OC(O)NC(=O)c1ccccc1; 94.1
C-O: C[C]=O + [O]C(O)NC(=O)c1ccccc1; 102.3
C-O: CC([O])=O + O=C(N[CH]O)c1ccccc1; 88.5
C-O: CC(=O)O[CH]NC(=O)c1ccccc1 + [OH]; 100.5
C-N: CC(=O)O[CH]O + [NH]C(=O)c1ccccc1; 98.0
C-N: CC(=O)OC([NH])O + O=[C]c1ccccc1; 98.0
C-C: CC(=O)OC(O)N[C]=O + [c]1ccccc1; 102.3
C-H: [CH2]C(=O)OC(O)NC(=O)c1ccccc1 + [H]; 97.7
C-H: CC(=O)O[C](O)NC(=O)c1ccccc1 + [H]; 98.3
O-H: CC(=O)OC([O])NC(=O)c1ccccc1 + [H]; 110.8
N-H: CC(=O)OC(O)[N]C(=O)c1ccccc1 + [H]; 110.3
C-H: CC(=O)OC(O)NC(=O)c1[c]cccc1 + [H]; 111.0
C-H: CC(=O)OC(O)NC(=O)c1c[c]ccc1 + [H]; 112.2
C-H: CC(=O)OC(O)NC(=O)c1cc[c]cc1 + [H]; 113.0

## CC(Br)NC(=O)c1ccccc1

C-C: [CH3] + O=C(N[CH]Br)c1ccccc1; 87.3
C-Br: C[CH]NC(=O)c1ccccc1 + [Br]; 65.0
C-N: C[CH]Br + [NH]C(=O)c1ccccc1; 94.5
C-N: CC([NH])Br + O=[C]c1ccccc1; 95.4
C-C: CC(Br)N[C]=O + [c]1ccccc1; 102.2
C-H: C[C](Br)NC(=O)c1ccccc1 + [H]; 96.4
N-H: CC(Br)[N]C(=O)c1ccccc1 + [H]; 105.9
C-H: CC(Br)NC(=O)c1[c]cccc1 + [H]; 110.6
C-H: CC(Br)NC(=O)c1c[c]ccc1 + [H]; 113.0
C-H: CC(Br)NC(=O)c1cc[c]cc1 + [H]; 113.0

## CC(C)(C)C(Br)NC(=O)c1ccccc1

C-C: C[C](C)C + O=C(N[CH]Br)c1ccccc1; 84.5
C-Br: CC(C)(C)[CH]NC(=O)c1ccccc1 + [Br]; 65.9
C-N: CC(C)(C)[CH]Br + [NH]C(=O)c1ccccc1; 94.8
C-N: CC(C)(C)C([NH])Br + O=[C]c1ccccc1; 95.2
C-C: CC(C)(C)C(Br)N[C]=O + [c]1ccccc1; 102.6
C-H: [CH2]C(C)(C)C(Br)NC(=O)c1ccccc1 + [H]; 102.7
C-H: CC(C)(C)[C](Br)NC(=O)c1ccccc1 + [H]; 99.1
N-H: CC(C)(C)C(Br)[N]C(=O)c1ccccc1 + [H]; 105.0
C-H: CC(C)(C)C(Br)NC(=O)c1[c]cccc1 + [H]; 110.7
C-H: CC(C)(C)C(Br)NC(=O)c1c[c]ccc1 + [H]; 113.0
C-H: CC(C)(C)C(Br)NC(=O)c1cc[c]cc1 + [H]; 112.9

## CC(C)(C)C(C=O)NC(=O)c1ccccc1

C-C: [CH3] + C[C](C)C(C=O)NC(=O)c1ccccc1; 85.5
C-C: C[C](C)C + O=C[CH]NC(=O)c1ccccc1; 66.6
C-C: CC(C)(C)[CH]NC(=O)c1ccccc1 + [CH]=O; 77.6
C-N: CC(C)(C)[CH]C=O + [NH]C(=O)c1ccccc1; 87.4
C-N: CC(C)(C)C([NH])C=O + O=[C]c1ccccc1; 98.2
C-C: CC(C)(C)C(C=O)N[C]=O + [c]1ccccc1; 102.2
C-H: [CH2]C(C)(C)C(C=O)NC(=O)c1ccccc1 + [H]; 101.2
C-H: CC(C)(C)[C](C=O)NC(=O)c1ccccc1 + [H]; 83.9
C-H: CC(C)(C)C([C]=O)NC(=O)c1ccccc1 + [H]; 90.0
N-H: CC(C)(C)C(C=O)[N]C(=O)c1ccccc1 + [H]; 108.3
C-H: CC(C)(C)C(C=O)NC(=O)c1[c]cccc1 + [H]; 111.2
C-H: CC(C)(C)C(C=O)NC(=O)c1c[c]ccc1 + [H]; 112.9
C-H: CC(C)(C)C(C=O)NC(=O)c1cc[c]cc1 + [H]; 112.8

## CC(C)(C)C(Cl)NC(=O)c1ccccc1

C-C: [CH3] + C[C](C)C(Cl)NC(=O)c1ccccc1; 85.9
C-C: C[C](C)C + O=C(N[CH]Cl)c1ccccc1; 83.7
C-Cl: CC(C)(C)[CH]NC(=O)c1ccccc1 + [Cl]; 79.8
C-N: CC(C)(C)[CH]Cl + [NH]C(=O)c1ccccc1; 93.9
C-N: CC(C)(C)C([NH])Cl + O=[C]c1ccccc1; 95.7
C-C: CC(C)(C)C(Cl)N[C]=O + [c]1ccccc1; 102.3
C-H: [CH2]C(C)(C)C(Cl)NC(=O)c1ccccc1 + [H]; 102.7
C-H: CC(C)(C)[C](Cl)NC(=O)c1ccccc1 + [H]; 98.8
N-H: CC(C)(C)C(Cl)[N]C(=O)c1ccccc1 + [H]; 106.7
C-H: CC(C)(C)C(Cl)NC(=O)c1[c]cccc1 + [H]; 110.7
C-H: CC(C)(C)C(Cl)NC(=O)c1c[c]ccc1 + [H]; 113.0
C-H: CC(C)(C)C(Cl)NC(=O)c1cc[c]cc1 + [H]; 112.9

## CC(C)(C)C(NC(=O)c1ccccc1)C(=O)O

C-C: [CH3] + C[C](C)C(NC(=O)c1ccccc1)C(=O)O; 86.1
C-C: C[C](C)C + O=C(O)[CH]NC(=O)c1ccccc1; 70.0
C-N: CC(C)(C)[CH]C(=O)O + [NH]C(=O)c1ccccc1; 89.0
C-N: CC(C)(C)C([NH])C(=O)O + O=[C]c1ccccc1; 97.4
C-C: CC(C)(C)C(N[C]=O)C(=O)O + [c]1ccccc1; 101.9
C-C: CC(C)(C)[CH]NC(=O)c1ccccc1 + O=[C]O; 85.4
C-O: CC(C)(C)C([C]=O)NC(=O)c1ccccc1 + [OH]; 108.7
C-H: [CH2]C(C)(C)C(NC(=O)c1ccccc1)C(=O)O + [H]; 102.1
C-H: CC(C)(C)[C](NC(=O)c1ccccc1)C(=O)O + [H]; 91.6
N-H: CC(C)(C)C([N]C(=O)c1ccccc1)C(=O)O + [H]; 108.1
C-H: CC(C)(C)C(NC(=O)c1[c]cccc1)C(=O)O + [H]; 111.0
C-H: CC(C)(C)C(NC(=O)c1c[c]ccc1)C(=O)O + [H]; 112.7
C-H: CC(C)(C)C(NC(=O)c1cc[c]cc1)C(=O)O + [H]; 112.8
O-H: CC(C)(C)C(NC(=O)c1ccccc1)C([O])=O + [H]; 109.6

## CC(C)(C)C(NC(=O)c1ccccc1)C(C)(C)C

C-C: [CH3] + C[C](C)C(NC(=O)c1ccccc1)C(C)(C)C; 79.9
C-C: C[C](C)C + CC(C)(C)[CH]NC(=O)c1ccccc1; 72.2
C-N: CC(C)(C)[CH]C(C)(C)C + [NH]C(=O)c1ccccc1; 91.3
C-N: CC(C)(C)C([NH])C(C)(C)C + O=[C]c1ccccc1; 97.6
C-C: CC(C)(C)C(N[C]=O)C(C)(C)C + [c]1ccccc1; 101.3
C-H: [CH2]C(C)(C)C(NC(=O)c1ccccc1)C(C)(C)C + [H]; 100.5
C-H: CC(C)(C)[C](NC(=O)c1ccccc1)C(C)(C)C + [H]; 96.5
N-H: CC(C)(C)C([N]C(=O)c1ccccc1)C(C)(C)C + [H]; 104.6
C-H: CC(C)(C)C(NC(=O)c1[c]cccc1)C(C)(C)C + [H]; 110.4
C-H: CC(C)(C)C(NC(=O)c1c[c]ccc1)C(C)(C)C + [H]; 112.7
C-H: CC(C)(C)C(NC(=O)c1cc[c]cc1)C(C)(C)C + [H]; 112.8